**Calculated conformers (isolated molecules, atoms numbered as in the SMILES, hydrogens last, ±0.004 eV)**

**CCc1c2ccccc2cc2ccnc(C(=O)OC)c12**

conformer,shape,relative energy (eV)
1,C1-C2-C3-C4 -81°; N14-C15-C16-O17 99°; C15-C16-O18-C19 176°,0.000
2,C1-C2-C3-C4 81°; N14-C15-C16-O17 85°; C15-C16-O18-C19 177°,0.028

**O=N[C@H](Cc1ccco1)c1ccc(F)cc1**

conformer,shape,relative energy (eV)
1,O1-N2-C3-C4 12°; N2-C3-C4-C5 177°; C3-C4-C5-C6 115°; N2-C3-C10-C11 -127°,0.000
2,O1-N2-C3-C4 -118°; N2-C3-C4-C5 67°; C3-C4-C5-C6 -111°; N2-C3-C10-C11 58°,0.017
3,O1-N2-C3-C4 -108°; N2-C3-C4-C5 -178°; C3-C4-C5-C6 -92°; N2-C3-C10-C11 51°,0.032
4,O1-N2-C3-C4 13°; N2-C3-C4-C5 175°; C3-C4-C5-C6 -90°; N2-C3-C10-C11 -123°,0.041

**CN(Cc1ccccc1)C(=O)CC=O**

conformer,shape,relative energy (eV)
1,C1-N2-C3-C4 -77°; N2-C3-C4-C5 -72°; C1-N2-C10-O11 172°; N2-C10-C12-C13 85°; C10-C12-C13-O14 -121°,0.000
2,C1-N2-C3-C4 69°; N2-C3-C4-C5 -107°; C1-N2-C10-O11 -171°; N2-C10-C12-C13 74°; C10-C12-C13-O14 -119°,0.002
3,C1-N2-C3-C4 -73°; N2-C3-C4-C5 -61°; C1-N2-C10-O11 174°; N2-C10-C12-C13 88°; C10-C12-C13-O14 -119°,0.003
4,C1-N2-C3-C4 -78°; N2-C3-C4-C5 162°; C1-N2-C10-O11 -6°; N2-C10-C12-C13 80°; C10-C12-C13-O14 -117°,0.008
5,C1-N2-C3-C4 72°; N2-C3-C4-C5 71°; C1-N2-C10-O11 -171°; N2-C10-C12-C13 175°; C10-C12-C13-O14 -133°,0.026

**COc1ccc(C[C@H](F)C(=O)O)cc1**

conformer,shape,relative energy (eV)
1,C1-O2-C3-C4 0°; C5-C6-C7-C8 -87°; C6-C7-C8-F9 63°; C7-C8-C10-O11 -63°; C8-C10-O12-H23 -1°,0.000
2,C1-O2-C3-C4 1°; C5-C6-C7-C8 98°; C6-C7-C8-F9 66°; C7-C8-C10-O11 -62°; C8-C10-O12-H23 -178°,0.020
3,C1-O2-C3-C4 0°; C5-C6-C7-C8 -98°; C6-C7-C8-F9 -67°; C7-C8-C10-O11 -62°; C8-C10-O12-H23 2°,0.041
4,C1-O2-C3-C4 0°; C5-C6-C7-C8 -96°; C6-C7-C8-F9 -64°; C7-C8-C10-O11 -70°; C8-C10-O12-H23 -178°,0.049
5,C1-O2-C3-C4 0°; C5-C6-C7-C8 -95°; C6-C7-C8-F9 -179°; C7-C8-C10-O11 55°; C8-C10-O12-H23 179°,0.055